# Bond lengths and angles (computed, gas phase, atoms numbered as in the SMILES, hydrogens last)

## CC/C(CCN)=N\O

bond: length (Å)
C1-C2: 1.530
C2-C3: 1.501
C3-C4: 1.497
C4-C5: 1.536
C5-N6: 1.455
C3=N7: 1.280
N7-O8: 1.412

angle: value (degrees)
C1-C2-C3: 110.9
C2-C3-C4: 119.4
C2-C3-N7: 124.4
C4-C3-N7: 116.3
C3-C4-C5: 111.7
C4-C5-N6: 115.2
C3-N7-O8: 111.3

## CC/C(CCc1ccccc1)=N/O

bond: length (Å)
C1-C2: 1.518
C2-C3: 1.501
C3-C4: 1.503
C4-C5: 1.540
C5-C6: 1.504
C6:C7: 1.395
C7:C8: 1.391
C8:C9: 1.391
C9:C10: 1.391
C10:C11: 1.391
C3=N12: 1.278
N12-O13: 1.414
C11:C6: 1.395

angle: value (degrees)
C1-C2-C3: 115.2
C2-C3-C4: 118.4
C2-C3-N12: 117.5
C4-C3-N12: 124.0
C3-C4-C5: 112.1
C4-C5-C6: 112.1
C5-C6-C7: 120.8
C5-C6-C11: 120.5
C7-C6-C11: 118.6
C6-C7-C8: 120.9
C7-C8-C9: 120.0
C8-C9-C10: 119.6
C9-C10-C11: 120.1
C10-C11-C6: 120.8